# Calculated conformers (gas phase, atoms numbered as in the SMILES, hydrogens last, ±0.004 eV)

## C=CC[C@@H]1C[C@H]1Oc1ccccc1

{"conformer": "1", "shape": "C1-C2-C3-C4 -123°; C2-C3-C4-C5 159°; C5-C6-O7-C8 154°; C6-O7-C8-C9 178°", "energy_above_the_lowest_ev": 0.000}
{"conformer": "2", "shape": "C1-C2-C3-C4 -5°; C2-C3-C4-C5 151°; C5-C6-O7-C8 -82°; C6-O7-C8-C9 -178°", "energy_above_the_lowest_ev": 0.007}
{"conformer": "3", "shape": "C1-C2-C3-C4 120°; C2-C3-C4-C5 -79°; C5-C6-O7-C8 150°; C6-O7-C8-C9 179°", "energy_above_the_lowest_ev": 0.020}
{"conformer": "4", "shape": "C1-C2-C3-C4 -123°; C2-C3-C4-C5 -83°; C5-C6-O7-C8 -82°; C6-O7-C8-C9 2°", "energy_above_the_lowest_ev": 0.027}

## COC(=O)/C=C\C=C\C(=O)O

{"conformer": "1", "shape": "C1-O2-C3-O4 0°; O2-C3-C5-C6 180°; C5-C6-C7-C8 180°; C7-C8-C9-O10 -180°; C8-C9-O11-H19 -180°", "energy_above_the_lowest_ev": 0.000}
{"conformer": "2", "shape": "C1-O2-C3-O4 0°; O2-C3-C5-C6 -180°; C5-C6-C7-C8 -180°; C7-C8-C9-O10 0°; C8-C9-O11-H19 180°", "energy_above_the_lowest_ev": 0.006}
{"conformer": "3", "shape": "C1-O2-C3-O4 0°; O2-C3-C5-C6 1°; C5-C6-C7-C8 179°; C7-C8-C9-O10 -1°; C8-C9-O11-H19 -180°", "energy_above_the_lowest_ev": 0.048}
{"conformer": "4", "shape": "C1-O2-C3-O4 0°; O2-C3-C5-C6 3°; C5-C6-C7-C8 179°; C7-C8-C9-O10 179°; C8-C9-O11-H19 180°", "energy_above_the_lowest_ev": 0.061}
{"conformer": "5", "shape": "C1-O2-C3-O4 0°; O2-C3-C5-C6 168°; C5-C6-C7-C8 22°; C7-C8-C9-O10 1°; C8-C9-O11-H19 180°", "energy_above_the_lowest_ev": 0.213}

## CNS(=O)(=O)c1c(C(C)=O)nnn1C(=O)C(=O)OCN

{"conformer": "1", "shape": "C1-N2-S3-O4 -179°; N2-S3-C6-C7 -46°; C6-C7-C8-C9 -172°; N12-N13-C14-O15 48°; N13-C14-C16-O17 23°; hydrogen bond N2-H···O10 2.04 Å", "energy_above_the_lowest_ev": 0.000}
{"conformer": "2", "shape": "C1-N2-S3-O4 -45°; N2-S3-C6-C7 47°; C6-C7-C8-C9 172°; N12-N13-C14-O15 -48°; N13-C14-C16-O17 166°; hydrogen bond N2-H···O10 2.02 Å; hydrogen bond N20-H···O5 2.30 Å", "energy_above_the_lowest_ev": 0.020}
{"conformer": "3", "shape": "C1-N2-S3-O4 -180°; N2-S3-C6-C7 -48°; C6-C7-C8-C9 -171°; N12-N13-C14-O15 47°; N13-C14-C16-O17 23°; hydrogen bond N2-H···O10 2.04 Å", "energy_above_the_lowest_ev": 0.047}
{"conformer": "4", "shape": "C1-N2-S3-O4 38°; N2-S3-C6-C7 90°; C6-C7-C8-C9 157°; N12-N13-C14-O15 39°; N13-C14-C16-O17 23°; hydrogen bond N2-H···O17 2.07 Å", "energy_above_the_lowest_ev": 0.146}
{"conformer": "5", "shape": "C1-N2-S3-O4 -178°; N2-S3-C6-C7 112°; C6-C7-C8-C9 140°; N12-N13-C14-O15 -154°; N13-C14-C16-O17 -119°", "energy_above_the_lowest_ev": 0.264}

## CC(=O)Oc1cccc(CCS(C)(=O)=O)c1

{"conformer": "1", "shape": "C1-C2-O4-C5 178°; C2-O4-C5-C6 100°; C8-C9-C10-C11 -78°; C9-C10-C11-S12 -70°; C10-C11-S12-C13 86°", "energy_above_the_lowest_ev": 0.000}
{"conformer": "2", "shape": "C1-C2-O4-C5 179°; C2-O4-C5-C6 90°; C8-C9-C10-C11 71°; C9-C10-C11-S12 66°; C10-C11-S12-C13 -84°", "energy_above_the_lowest_ev": 0.072}
{"conformer": "3", "shape": "C1-C2-O4-C5 -180°; C2-O4-C5-C6 -120°; C8-C9-C10-C11 98°; C9-C10-C11-S12 -180°; C10-C11-S12-C13 -179°", "energy_above_the_lowest_ev": 0.076}
{"conformer": "4", "shape": "C1-C2-O4-C5 -179°; C2-O4-C5-C6 126°; C8-C9-C10-C11 -85°; C9-C10-C11-S12 177°; C10-C11-S12-C13 71°", "energy_above_the_lowest_ev": 0.104}
{"conformer": "5", "shape": "C1-C2-O4-C5 180°; C2-O4-C5-C6 124°; C8-C9-C10-C11 86°; C9-C10-C11-S12 -174°; C10-C11-S12-C13 -67°", "energy_above_the_lowest_ev": 0.117}

## CC(=O)NC=C=Cc1ccc(F)cc1

{"conformer": "1", "shape": "C1-C2-N4-C5 179°; C2-N4-C5-C6 -180°; C6-C7-C8-C9 -177°", "energy_above_the_lowest_ev": 0.000}
{"conformer": "2", "shape": "C1-C2-N4-C5 178°; C2-N4-C5-C6 -179°; C6-C7-C8-C9 -3°", "energy_above_the_lowest_ev": 0.000}
{"conformer": "3", "shape": "C1-C2-N4-C5 -179°; C2-N4-C5-C6 179°; C6-C7-C8-C9 -4°", "energy_above_the_lowest_ev": 0.001}
{"conformer": "4", "shape": "C1-C2-N4-C5 0°; C2-N4-C5-C6 -179°; C6-C7-C8-C9 2°", "energy_above_the_lowest_ev": 0.091}
{"conformer": "5", "shape": "C1-C2-N4-C5 -176°; C2-N4-C5-C6 -25°; C6-C7-C8-C9 -19°", "energy_above_the_lowest_ev": 0.117}

## CN(C)[C@@H]1CCCC[C@@H](SCC[P@](C)[C@@H]2CNCS2)C1

{"conformer": "1", "shape": "C1-N2-C4-C5 -61°; C8-C9-S10-C11 -170°; C9-S10-C11-C12 68°; S10-C11-C12-P13 174°; C11-C12-P13-C14 175°", "energy_above_the_lowest_ev": 0.000}
{"conformer": "2", "shape": "C1-N2-C4-C5 -60°; C8-C9-S10-C11 -69°; C9-S10-C11-C12 -164°; S10-C11-C12-P13 -56°; C11-C12-P13-C14 -66°", "energy_above_the_lowest_ev": 0.029}
{"conformer": "3", "shape": "C1-N2-C4-C5 -59°; C8-C9-S10-C11 -158°; C9-S10-C11-C12 64°; S10-C11-C12-P13 63°; C11-C12-P13-C14 26°", "energy_above_the_lowest_ev": 0.055}
{"conformer": "4", "shape": "C1-N2-C4-C5 -170°; C8-C9-S10-C11 63°; C9-S10-C11-C12 -89°; S10-C11-C12-P13 -175°; C11-C12-P13-C14 -76°", "energy_above_the_lowest_ev": 0.064}